**Binding of pairs of molecules (calculated, gas phase, best geometry found, against the relaxed molecules far apart, machine-learned potential, ±0.4 kJ/mol)**

| pair | energy gained on contact (kJ/mol) | closest contact |
| --- | --- | --- |
| acetylene (C#C) with hydrazine (NN) | 17 | H···N 2.24 Å |
| CC(C)[C@@H](C)Br with methylamine (CN) | 19 | H···N 2.44 Å |
| NC[C@@H](O)CO with acetone (CC(C)=O) | 18 | H···O 1.89 Å |
| CC(N)(O)O with 2-pyridone (O=c1cccc[nH]1) | 64 | H···O 1.77 Å |

10
C#C and NN, energy gained on contact 17 kJ/mol
C -2.7403 0.0613 0.7488
C -1.6869 0.5241 0.3916
H -3.6717 -0.3372 1.0659
H -0.7404 0.9086 0.0709
N 1.4474 -0.6882 0.1851
N 1.3726 0.5256 -0.5730
H 0.5001 -1.0047 0.3434
H 1.9301 -1.4132 -0.3295
H 2.1832 1.0776 -0.3343
H 1.4058 0.3462 -1.5690

24
CC(C)[C@@H](C)Br and CN, energy gained on contact 19 kJ/mol
C -0.5775 -2.0929 -0.0571
C 0.1582 -1.2640 0.9875
C 1.3772 -2.0066 1.5177
C 0.4575 0.1438 0.4845
C 1.0528 1.0718 1.5205
Br 1.6808 0.0971 -1.0683
H -0.9355 -3.0233 0.3829
H -1.4314 -1.5477 -0.4593
H 0.0866 -2.3438 -0.8842
H -0.5301 -1.0948 1.8250
H 2.1057 -2.1583 0.7214
H 1.8656 -1.4712 2.3304
H 1.0806 -2.9851 1.8939
H -0.4480 0.5650 0.0522
H 2.0346 0.7335 1.8439
H 1.1533 2.0803 1.1256
H 0.3926 1.1042 2.3897
C -1.2215 2.5624 -1.9346
N -1.6305 1.1598 -1.9922
H -0.3372 2.6484 -1.3049
H -0.9839 3.0086 -2.9041
H -2.0146 3.1488 -1.4748
H -0.8928 0.6070 -2.4103
H -2.4425 1.0570 -2.5855

25
NC[C@@H](O)CO and CC(C)=O, energy gained on contact 18 kJ/mol
N 1.2358 -3.1214 -2.9525
C 1.2954 -2.4749 -1.6364
C -0.0208 -1.7562 -1.4023
O -1.0978 -2.6563 -1.5693
C -0.1202 -1.1825 -0.0080
O 0.8824 -0.1944 0.1299
H 1.9544 -3.8251 -3.0412
H 1.3999 -2.4423 -3.6843
H 1.3964 -3.2567 -0.8822
H 2.1230 -1.7737 -1.5177
H -0.1019 -0.9283 -2.1201
H -0.8269 -3.2319 -2.2954
H 0.0072 -1.9904 0.7196
H -1.1220 -0.7635 0.1255
H 0.7336 0.2648 0.9677
C -0.7137 2.7842 0.6336
C -0.4643 2.4031 2.0672
C -0.9844 3.3399 3.1221
O 0.1291 1.3853 2.3702
H -0.3329 2.0194 -0.0367
H -1.7815 2.9328 0.4721
H -0.2239 3.7356 0.4238
H -0.6080 4.3475 2.9467
H -0.6870 2.9955 4.1070
H -2.0719 3.3893 3.0607